Calculated conformers (isolated molecules, atoms numbered as in the SMILES, hydrogens last, machine-learned potential, ±0.004 eV)

COc1ccc(/C=N\CC(F)(F)F)cc1

conformer: shape | relative energy (eV)
1: C1-O2-C3-C4 2°; C5-C6-C7-N8 -146°; C7-N8-C9-C10 151°; N8-C9-C10-F11 -60° | 0.000
2: C1-O2-C3-C4 -178°; C5-C6-C7-N8 -145°; C7-N8-C9-C10 148°; N8-C9-C10-F11 -61° | 0.001
3: C1-O2-C3-C4 179°; C5-C6-C7-N8 -37°; C7-N8-C9-C10 -147°; N8-C9-C10-F11 -61° | 0.001
4: C1-O2-C3-C4 -180°; C5-C6-C7-N8 -134°; C7-N8-C9-C10 -118°; N8-C9-C10-F11 61° | 0.022
5: C1-O2-C3-C4 1°; C5-C6-C7-N8 -135°; C7-N8-C9-C10 -118°; N8-C9-C10-F11 -59° | 0.027

CCC[C@H](CN)CC#N

1: C1-C2-C3-C4 -174°; C2-C3-C4-C5 -58°; C3-C4-C5-N6 -58°; C4-C5-N6-H20 80°; C3-C4-C7-C8 -172° | 0.000
2: C1-C2-C3-C4 -60°; C2-C3-C4-C5 -56°; C3-C4-C5-N6 -58°; C4-C5-N6-H20 80°; C3-C4-C7-C8 -172° | 0.012
3: C1-C2-C3-C4 -175°; C2-C3-C4-C5 -61°; C3-C4-C5-N6 -176°; C4-C5-N6-H20 85°; C3-C4-C7-C8 67° | 0.017
4: C1-C2-C3-C4 57°; C2-C3-C4-C5 -180°; C3-C4-C5-N6 180°; C4-C5-N6-H20 88°; C3-C4-C7-C8 62° | 0.022
5: C1-C2-C3-C4 58°; C2-C3-C4-C5 179°; C3-C4-C5-N6 -70°; C4-C5-N6-H20 153°; C3-C4-C7-C8 175° | 0.046

CN(COC(F)(F)F)C(=O)Cc1ccc(F)cc1

1: C1-N2-C3-O4 82°; N2-C3-O4-C5 171°; C3-O4-C5-F6 178°; C1-N2-C9-O10 8°; N2-C9-C11-C12 -73° | 0.000
2: C1-N2-C3-O4 -84°; N2-C3-O4-C5 -174°; C3-O4-C5-F6 62°; C1-N2-C9-O10 -8°; N2-C9-C11-C12 77° | 0.000
3: C1-N2-C3-O4 98°; N2-C3-O4-C5 -77°; C3-O4-C5-F6 68°; C1-N2-C9-O10 3°; N2-C9-C11-C12 -80° | 0.014
4: C1-N2-C3-O4 61°; N2-C3-O4-C5 84°; C3-O4-C5-F6 54°; C1-N2-C9-O10 -171°; N2-C9-C11-C12 -76° | 0.022
5: C1-N2-C3-O4 70°; N2-C3-O4-C5 -177°; C3-O4-C5-F6 -58°; C1-N2-C9-O10 -173°; N2-C9-C11-C12 76° | 0.052

CCOc1cnccc1[C@](Cc1ccoc1)(C(C)C)C(F)F

1: C1-C2-O3-C4 179°; C2-O3-C4-C5 2°; C8-C9-C10-C11 -118°; C9-C10-C11-C12 59°; C10-C11-C12-C13 -75° | 0.000
2: C1-C2-O3-C4 77°; C2-O3-C4-C5 5°; C8-C9-C10-C11 -121°; C9-C10-C11-C12 59°; C10-C11-C12-C13 89° | 0.013
3: C1-C2-O3-C4 -179°; C2-O3-C4-C5 -1°; C8-C9-C10-C11 -114°; C9-C10-C11-C12 -179°; C10-C11-C12-C13 91° | 0.032
4: C1-C2-O3-C4 -176°; C2-O3-C4-C5 -6°; C8-C9-C10-C11 15°; C9-C10-C11-C12 72°; C10-C11-C12-C13 -55° | 0.036
5: C1-C2-O3-C4 -76°; C2-O3-C4-C5 -8°; C8-C9-C10-C11 -123°; C9-C10-C11-C12 42°; C10-C11-C12-C13 -82° | 0.090

N#CCOC[C@H]1CO1

1: C2-C3-O4-C5 65°; C3-O4-C5-C6 72°; O4-C5-C6-C7 -149° | 0.000
2: C2-C3-O4-C5 -70°; C3-O4-C5-C6 -88°; O4-C5-C6-C7 -25° | 0.021
3: C2-C3-O4-C5 65°; C3-O4-C5-C6 176°; O4-C5-C6-C7 -152° | 0.046
4: C2-C3-O4-C5 174°; C3-O4-C5-C6 67°; O4-C5-C6-C7 -153° | 0.058
5: C2-C3-O4-C5 68°; C3-O4-C5-C6 -179°; O4-C5-C6-C7 98° | 0.060

CC(C)c1ccc(Cc2ccccc2)o1

1: C1-C2-C4-C5 -3°; C6-C7-C8-C9 -1°; C7-C8-C9-C10 -89° | 0.000
2: C1-C2-C4-C5 116°; C6-C7-C8-C9 -1°; C7-C8-C9-C10 92° | 0.013
3: C1-C2-C4-C5 116°; C6-C7-C8-C9 -117°; C7-C8-C9-C10 36° | 0.020
4: C1-C2-C4-C5 116°; C6-C7-C8-C9 -116°; C7-C8-C9-C10 -115° | 0.022
5: C1-C2-C4-C5 119°; C6-C7-C8-C9 -104°; C7-C8-C9-C10 110° | 0.033